Geometry, calculated (gas phase, Å, at the energy minimum):

32
C10H19NOS
C -2.0553 0.2772 -0.3943
S -0.3691 -1.5832 0.5157
H 3.5829 -0.1573 -0.8860
H -2.4952 0.3476 2.3130
O -0.9940 -0.5373 3.4393
N 2.2113 -1.6856 -0.5040
C -0.6674 0.2076 0.2650
H 1.5710 -2.6838 1.1939
C -1.8247 -0.0175 -1.8905
C 1.4485 -1.7168 0.7075
H -1.5909 1.3769 3.4158
H 1.7963 -0.9551 1.4023
H 2.4581 -0.4903 -2.1787
C -0.3138 0.1829 -2.1366
H -2.7738 -0.4038 0.0605
H -2.4374 1.2917 -0.2567
H 2.1340 1.6723 -1.2130
H -2.4241 0.6484 -2.5088
H 1.7884 -2.2968 -1.1849
H 1.9497 1.0546 0.3961
H -2.1200 -1.0360 -2.1331
C 2.5349 -0.3862 -1.0961
H -0.8098 2.0428 1.3154
H 0.4494 0.9953 1.9485
C -1.4935 0.5620 2.7004
C -0.5741 1.0027 1.5664
H -0.1029 1.8685 -0.8594
H 0.1668 -0.7800 -2.3049
H -0.1077 0.8090 -3.0043
C 0.2102 0.8161 -0.8477
H -0.8732 -1.2559 2.8077
C 1.7254 0.8297 -0.6487
SMILES: OCC[C@@]12CCC[C@@H]1CCNCS2

32
C10H19NOS
H 0.2397 0.2660 2.8302
C -2.0328 1.1796 -0.3454
H 0.8559 -1.8131 2.3996
O 2.5062 0.3085 -1.1080
C 0.1448 0.8963 -1.5637
H 0.0042 -0.0390 -2.1115
H -0.3861 1.6660 -2.1328
S 0.1932 1.8933 1.0599
C 1.6211 1.2722 -1.6349
H 2.2362 -2.1843 1.3634
H 0.0968 -2.6523 0.2911
C -0.7352 -0.6934 0.2848
H 2.7681 -0.2015 2.2528
H -2.1446 2.1397 -0.8492
C 1.3968 -1.5015 1.4948
H -1.3839 -1.7198 -1.5135
H 1.8796 1.3778 -2.6891
H -3.7194 -0.0949 -0.8812
H 1.7753 2.2420 -1.1572
N 1.9481 -0.1550 1.6644
H -2.4459 -1.9662 -0.1443
C -0.5552 0.7738 -0.1817
C 1.0004 0.7851 2.2418
C -1.8393 -1.2205 -0.6571
C -2.6594 0.0065 -1.1055
C 0.4722 -1.6250 0.2933
H 1.5199 1.4772 2.9033
H -2.5703 0.1532 -2.1812
H -2.4794 1.2695 0.6455
H 1.0464 -1.4904 -0.6232
H -1.1585 -0.6481 1.2946
H 2.4050 0.2983 -0.1400
SMILES: OCC[C@@]12CCC[C@H]1CCNCS2

29
C10H15F3O
H -0.7797 1.6243 -2.6493
H -1.8489 -1.2000 -0.1920
C 1.0221 0.4937 -1.1282
C -1.5834 0.2823 1.8628
H 1.7341 0.8226 1.2761
C 0.8540 0.5832 -2.6394
H 1.8296 0.7045 -3.1063
H -0.8604 -1.4376 -1.6162
F -1.6818 1.1106 2.9168
H 2.0800 -1.4718 1.2022
H 1.6869 -0.3442 -0.9131
C -0.8445 -1.0811 -0.5858
C -0.8561 1.6939 -0.0276
H 0.8924 0.4498 2.7637
C -0.3359 0.3308 -0.4403
F -2.7674 0.3323 1.2334
H -1.9084 1.9299 0.0080
F -1.4881 -0.9554 2.3741
H 0.4155 -0.3397 -3.0303
O 0.0899 1.7062 -3.0464
C 1.0275 -1.2648 1.3961
H 0.7830 -1.7933 2.3132
H -0.2234 2.5176 -0.3199
C -0.3925 0.7066 1.0253
H 0.8985 -2.3582 -0.4732
C 0.1882 -1.9358 0.2360
C 0.8910 0.2765 1.6879
H 1.5232 1.4004 -0.7900
H -0.3456 -2.7833 0.6624
SMILES: OCC[C@@]12CCCC[C@@]1(C(F)(F)F)C2

59
C21H35NOS
H -0.7715 2.2241 3.5032
H 5.7503 -1.8366 -1.4688
H 1.4201 -1.7101 -3.1398
C -3.5210 0.9385 0.5097
S 0.7194 0.6890 2.4049
C -3.7193 1.4321 -0.9196
C -2.5708 0.9730 -1.8132
C -2.0596 0.7708 2.5190
H -2.9279 1.0540 3.1200
H 4.1385 -3.6484 -2.4700
H -0.4159 0.9483 -1.8562
C 2.1137 -1.8879 -0.2562
H 2.8394 -3.9469 -0.3567
H -3.7877 2.5238 -0.9393
H 1.7422 -2.2166 0.7184
H -4.2510 3.3928 1.4654
H -2.0886 -0.3121 2.4001
H -3.0186 5.3699 1.2816
O -3.0989 4.9716 2.1501
H -3.3857 3.1715 2.9828
H -1.2324 3.2652 1.7244
H 2.9748 -0.2191 0.8178
H 3.3940 -0.2585 -0.8881
H 0.3569 2.4147 0.7655
H -1.0903 2.4406 -1.2500
H -4.3471 1.2620 1.1461
C -3.3023 3.5749 1.9756
H 5.3087 -0.9412 0.6480
C -1.2115 1.3554 -1.2315
C 0.8233 -2.1585 -2.3447
H -4.6662 1.0574 -1.3113
H -0.2009 -2.2351 -2.7117
C 1.4159 -3.5055 -1.9359
H -2.1156 3.3825 0.2265
H -0.6427 -2.4840 -0.1564
H -2.6175 -0.1128 -1.9195
N -1.1690 -0.6111 0.2395
C -2.1425 2.9374 1.2235
H -0.7508 0.6246 4.2265
H 0.6825 -4.0728 -1.3587
C 3.8594 -2.8012 -1.8413
C 2.6013 -3.1330 -1.0460
C -0.7980 1.1583 3.2777
C 5.0195 -2.4247 -0.9116
C 4.5343 -1.6312 0.3138
H 1.7065 -4.1188 -2.7894
C 0.9221 -1.2925 -1.0694
C -2.1879 1.3982 1.1212
H -3.5264 -0.1523 0.5141
C 0.3248 1.3260 0.7595
H 5.5335 -3.3290 -0.5824
H 4.3418 -2.3098 1.1481
H 1.1426 0.9919 0.1269
H 1.1191 -0.2572 -1.3293
C -0.3592 -1.4343 -0.2881
H 3.6463 -1.9710 -2.5198
H -2.6709 1.3979 -2.8134
C -1.0267 0.8515 0.2112
C 3.2436 -0.8856 -0.0029
SMILES: OCC[C@@]12CCCC[C@@]1(/N=C\[C@@H]1CC[C@H]3CCCC[C@H]31)CSCC2

59
C21H35NOS
C 2.6382 -0.4108 0.7486
S 2.4252 2.6116 -0.4904
H -3.7832 2.8581 -1.6783
H 2.7164 -0.7338 2.8951
C 4.7218 -0.6048 2.2628
C 1.2545 0.3073 0.6476
H -3.4995 0.9996 -0.0395
H 0.3690 -2.3664 0.0255
C 3.5691 0.1041 -0.3620
O 5.0485 -0.5339 3.6477
C 2.4220 -1.9312 0.5189
H 5.9791 -0.7373 3.7488
H -1.5128 3.3819 -1.1196
H -5.4212 0.8962 -1.6093
H 4.8686 -1.6216 1.8888
H -1.2834 1.5623 0.3422
C -4.3181 -1.4934 -0.6187
C -4.8726 -1.1556 -2.0029
H 4.4972 -0.4751 -0.3407
H -3.0885 2.6671 -3.2858
N 0.7423 -0.0608 -0.6826
C 0.4215 -1.7021 2.0600
H -2.7282 0.2688 -2.8686
H -4.3017 -1.7035 -2.7589
C -3.3492 0.8092 -2.1419
H -2.5316 -1.2067 0.5746
H -0.8813 2.3975 -2.4192
H -5.1509 0.5492 -3.3128
H 4.3877 1.8489 0.6578
C -2.8271 0.4910 -0.7436
C 3.8995 1.5867 -0.2820
H 2.6148 -2.1605 -0.5290
C -2.8818 -0.9976 -0.4392
C -0.3579 0.3389 -1.1741
H 0.5872 0.3638 2.6925
H 1.0951 -3.5213 1.1265
C -1.4686 1.2251 -0.6713
H 4.5694 1.8730 -1.0923
C -4.7834 0.3414 -2.3059
H -4.9513 -1.0257 0.1416
H 5.3723 0.0600 1.6887
H 3.2236 0.8689 2.4305
C 1.0289 -2.4588 0.8871
H -2.2197 -1.5405 -1.1206
C -1.6450 2.4353 -1.6413
H -5.9060 -1.4962 -2.0813
H -0.5744 -2.0912 2.2767
H -4.3669 -2.5702 -0.4510
C 3.2708 -0.1802 2.1379
C 0.3345 -0.1898 1.7853
H 3.0856 -0.0961 -1.3181
H 0.4399 2.3222 0.7108
H -0.6904 0.0790 1.5382
H 3.1703 -2.4743 1.0996
H 1.8136 2.0772 1.7612
C -3.0491 2.2971 -2.2620
C 1.4087 1.8332 0.7801
H 1.0190 -1.8864 2.9544
H -0.5508 -0.0286 -2.1867
SMILES: OCC[C@@]12CCCC[C@@]1(/N=C\[C@H]1CC[C@@H]3CCCC[C@H]31)CSCC2